Isomers, computed (gas phase, 298.15 K, ±1 kJ/mol)

C8H16N2O

| isomer | relative enthalpy (kJ/mol) |
| --- | --- |
| CC(C)(C)[C@H]1C(=O)N[C@H]1CN | 18 |
| CC(C)(C)[C@H]1C(=O)N[C@@H]1CN | 0 |

C9H14O

| isomer | relative enthalpy (kJ/mol) |
| --- | --- |
| C=CO[C@H](C)/C=C/C1CC1 | 2 |
| C=CO[C@H](C)/C=C\C1CC1 | 0 |

C11H9F3S

| isomer | relative enthalpy (kJ/mol) |
| --- | --- |
| FC(F)(F)/C=C/C=C\C=C/c1cccs1 | 19 |
| FC(F)(F)/C=C/C=C/C=C\c1cccs1 | 13 |
| FC(F)(F)/C=C/C=C\C=C\c1cccs1 | 6 |
| FC(F)(F)/C=C/C=C/C=C/c1cccs1 | 0 |

C13H16ClN3O2

| isomer | relative enthalpy (kJ/mol) |
| --- | --- |
| C/C=C\n1nc(OCC)c2c(C)cnc(OCCl)c21 | 9 |
| C/C=C/n1nc(OCC)c2c(C)cnc(OCCl)c21 | 0 |

C8H10O4

| isomer | relative enthalpy (kJ/mol) |
| --- | --- |
| C=C/C=C(/CO)C(=O)OC(C)=O | 7 |
| C=C/C=C(\CO)C(=O)OC(C)=O | 0 |

C7H10ClNO

| isomer | relative enthalpy (kJ/mol) |
| --- | --- |
| C=C(C)[C@H]1C(=O)N[C@H]1CCl | 3 |
| C=C(C)[C@H]1C(=O)N[C@@H]1CCl | 0 |

C5H5ClS

| isomer | relative enthalpy (kJ/mol) |
| --- | --- |
| C#CCC(=S)CCl | 21 |
| CC#CCC(=S)Cl | 0 |

C12H15NO3

| isomer | relative enthalpy (kJ/mol) |
| --- | --- |
| CC(=O)OCN(C)/C=C/Oc1ccccc1 | 8 |
| CC(=O)OCN(C)/C=C\Oc1ccccc1 | 0 |